Computed enthalpies of homolysis (gas phase, 298.15 K, ±2 kJ/mol)

COC(=O)N1CCC(N(C)C)C1:

bond: radicals formed; enthalpy of homolysis (kJ/mol)
C-O: methyl radical ([CH3]) + CN(C)C1CCN(C([O])=O)C1; 360.3
C-O: methoxy radical (C[O]) + CN(C)C1CCN([C]=O)C1; 414.5
C-N: CO[C]=O + CN(C)C1CC[N]C1; 403.5
C-N: COC(=O)N1C[CH]CC1 + C[N]C; 330.6
C-N: C[N]C1CCN(C(=O)OC)C1 + methyl radical ([CH3]); 328.9
C-H: [CH2]OC(=O)N1CCC(N(C)C)C1 + hydrogen atom ([H]); 414.0
C-H: COC(=O)N1[CH]CC(N(C)C)C1 + hydrogen atom ([H]); 385.3
C-H: COC(=O)N1C[CH]C(N(C)C)C1 + hydrogen atom ([H]); 417.0
C-H: COC(=O)N1CC[C](N(C)C)C1 + hydrogen atom ([H]); 383.2
C-H: [CH2]N(C)C1CCN(C(=O)OC)C1 + hydrogen atom ([H]); 389.6
C-H: COC(=O)N1[CH]C(N(C)C)CC1 + hydrogen atom ([H]); 387.7

Sc1cccc(C2CC2)c1:

C-S: sulfanyl radical ([SH]) + [c]1cccc(C2CC2)c1; 366.6
C-C: Sc1c[c]ccc1 + [CH]1CC1; 471.1
S-H: [S]c1cccc(C2CC2)c1 + hydrogen atom ([H]); 335.5
C-H: Sc1[c]ccc(C2CC2)c1 + hydrogen atom ([H]); 473.9
C-H: Sc1c[c]cc(C2CC2)c1 + hydrogen atom ([H]); 470.3
C-H: Sc1cc[c]c(C2CC2)c1 + hydrogen atom ([H]); 471.9
C-H: Sc1cccc([C]2CC2)c1 + hydrogen atom ([H]); 408.7
C-H: Sc1cccc(C2[CH]C2)c1 + hydrogen atom ([H]); 452.7
C-H: Sc1[c]c(C2CC2)ccc1 + hydrogen atom ([H]); 469.5